## Electron affinities of radicals, computed (gas phase, 298.15 K, machine-learned potential, ±0.02 eV)

| radical | anion | electron affinity (eV) |
| --- | --- | --- |
| [C]#Cc1ccc(C=C)cc1CC | [C-]#Cc1ccc(C=C)cc1CC | 3.257 |
| CCCCC[CH]C(=O)OC | CCCCC[CH-]C(=O)OC | 1.601 |